Isomers, calculated (gas phase, 298.15 K)

C7H13NO4 (±0.2 kcal/mol)

| isomer | ΔH relative to the lowest isomer listed (kcal/mol) |
| --- | --- |
| CO/C(CCCO)=N\CC(=O)O | 4.0 |
| CO/C(CCCO)=N/CC(=O)O | 0.0 |

C22H25NO (±1 kcal/mol)

| isomer | ΔH relative to the lowest isomer listed (kcal/mol) |
| --- | --- |
| C[C@@H](c1cccc2ccccc12)N(O)c1ccc(C(C)(C)C)cc1 | 30.6 |
| CC(C)(C)COc1cnc2cc(CCc3ccccc3)ccc2c1 | 0.0 |

C15H15N3 (±0.3 kcal/mol)

| isomer | ΔH relative to the lowest isomer listed (kcal/mol) |
| --- | --- |
| C(=C/N1CC[C@@H]2C[C@@H]21)/c1ccc2nccnc2c1 | 3.5 |
| C(=C\N1CC[C@@H]2C[C@@H]21)/c1ccc2nccnc2c1 | 0.0 |